**Vibrations, computed (isolated molecules, harmonic)**

c1cc2cc(Nc3nnc[nH]3)ccc2cn1, C11H9N5

Vibrational wavenumbers, cm⁻¹: 31, 44, 87, 123, 183, 232, 285, 292, 367, 392, 408, 443, 470, 518, 534, 537, 562, 650, 666, 670, 698, 764, 787, 799, 815, 818, 826, 835, 886, 945, 948, 962, 979, 981, 993, 1027, 1052, 1058, 1103, 1159, 1185, 1207, 1242, 1257, 1278, 1300, 1363, 1378, 1384, 1421, 1438, 1459, 1496, 1510, 1540, 1557, 1623, 1635, 1638, 1681, 3147, 3178, 3179, 3194, 3195, 3197, 3278, 3616, 3669
Zero-point energy: 503.4 kJ/mol
Entropy at 298.15 K (vibrations below 60 cm^-1 counted as 60): 453.6 J/(mol K)
Rotational constants (GHz): 1.470, 0.278, 0.240

CC(=O)OC/N=C/CC#N, C6H8N2O2

Vibrational wavenumbers, cm⁻¹: 29, 43, 64, 76, 125, 155, 227, 258, 283, 328, 357, 443, 524, 603, 630, 648, 837, 935, 966, 981, 992, 1060, 1073, 1081, 1093, 1120, 1237, 1274, 1290, 1314, 1392, 1404, 1425, 1464, 1481, 1488, 1500, 1738, 1806, 2301, 3059, 3067, 3079, 3111, 3127, 3132, 3142, 3184
Zero-point energy: 364.5 kJ/mol
Entropy at 298.15 K (vibrations below 60 cm^-1 counted as 60): 441.0 J/(mol K)
Rotational constants (GHz): 3.115, 0.516, 0.460

CC(=O)OC/N=C\CC#N, C6H8N2O2

Vibrational wavenumbers, cm⁻¹: 35, 54, 87, 97, 109, 148, 221, 318, 340, 356, 407, 505, 545, 592, 614, 695, 790, 868, 972, 992, 1007, 1014, 1063, 1075, 1092, 1148, 1242, 1271, 1308, 1320, 1408, 1420, 1436, 1466, 1480, 1487, 1512, 1715, 1796, 2303, 3054, 3069, 3070, 3105, 3132, 3143, 3145, 3185
Zero-point energy: 366.1 kJ/mol
Entropy at 298.15 K (vibrations below 60 cm^-1 counted as 60): 431.5 J/(mol K)
Rotational constants (GHz): 3.049, 0.642, 0.568

C=Cc1cc2ccc(SC)cc2o1, C11H10OS

Vibrational wavenumbers, cm⁻¹: 47, 78, 109, 120, 198, 198, 243, 280, 298, 342, 363, 407, 432, 501, 572, 584, 613, 680, 709, 731, 755, 758, 805, 832, 848, 855, 927, 929, 962, 969, 976, 994, 1006, 1042, 1084, 1150, 1153, 1224, 1267, 1313, 1316, 1344, 1357, 1372, 1438, 1461, 1477, 1495, 1509, 1585, 1624, 1657, 1689, 3044, 3133, 3148, 3164, 3181, 3186, 3201, 3226, 3257, 3260
Zero-point energy: 469.4 kJ/mol
Entropy at 298.15 K (vibrations below 60 cm^-1 counted as 60): 446.8 J/(mol K)
Rotational constants (GHz): 1.761, 0.372, 0.308

C/C=C/C=C/C=C\Oc1ccccc1, C13H14O

Vibrational wavenumbers, cm⁻¹: 22, 36, 68, 71, 107, 156, 160, 185, 241, 270, 292, 314, 419, 421, 430, 488, 512, 533, 574, 622, 703, 713, 768, 772, 803, 840, 863, 885, 911, 931, 940, 965, 981, 1000, 1016, 1019, 1038, 1051, 1063, 1098, 1108, 1151, 1171, 1187, 1196, 1238, 1261, 1288, 1321, 1324, 1329, 1341, 1354, 1416, 1434, 1488, 1491, 1500, 1530, 1635, 1641, 1653, 1696, 1704, 3029, 3088, 3118, 3136, 3139, 3146, 3169, 3176, 3185, 3192, 3196, 3204, 3209, 3214
Zero-point energy: 609.7 kJ/mol
Entropy at 298.15 K (vibrations below 60 cm^-1 counted as 60): 491.0 J/(mol K)
Rotational constants (GHz): 2.214, 0.195, 0.187

CP(C)[C@@H]1NCN(C=O)[C@@H]2CCCC[C@@H]21, C11H21N2OP

Vibrational wavenumbers, cm⁻¹: 47, 60, 92, 121, 139, 165, 172, 196, 210, 232, 239, 268, 292, 297, 306, 333, 367, 398, 407, 478, 504, 560, 602, 643, 687, 720, 727, 741, 792, 822, 834, 843, 875, 886, 894, 910, 925, 956, 966, 976, 1018, 1028, 1053, 1065, 1075, 1097, 1114, 1143, 1164, 1179, 1187, 1250, 1257, 1273, 1278, 1295, 1316, 1321, 1331, 1344, 1348, 1355, 1368, 1377, 1394, 1398, 1405, 1417, 1435, 1463, 1465, 1465, 1474, 1478, 1487, 1493, 1495, 1501, 1511, 1514, 1733, 2878, 2917, 2973, 3017, 3020, 3022, 3036, 3038, 3040, 3041, 3060, 3078, 3082, 3088, 3092, 3106, 3123, 3127, 3144, 3144, 3525
Zero-point energy: 835.0 kJ/mol
Entropy at 298.15 K (vibrations below 60 cm^-1 counted as 60): 514.1 J/(mol K)
Rotational constants (GHz): 0.826, 0.393, 0.313